## Computed bond lengths and angles (gas phase, atoms numbered as in the SMILES, hydrogens last)

### CC#C/C(Cc1ccc(OC)cc1)=N\C

bond	length (Å)
C1-C2	1.458
C2#C3	1.209
C3-C4	1.443
C4-C5	1.510
C5-C6	1.508
C6:C7	1.390
C7:C8	1.394
C8:C9	1.392
C9-O10	1.361
O10-C11	1.413
C9:C12	1.395
C12:C13	1.385
C4=N14	1.277
N14-C15	1.449
C13:C6	1.396
C1-H16	1.088
C1-H17	1.088
C1-H18	1.088
C5-H19	1.089
C5-H20	1.091
C7-H21	1.083
C8-H22	1.079
C11-H23	1.091
C11-H24	1.091
C11-H25	1.085
C12-H26	1.081
C13-H27	1.082
C15-H28	1.089
C15-H29	1.089
C15-H30	1.092

angle	value (degrees)
C1-C2-C3	179.6
C2-C3-C4	176.1
C3-C4-C5	115.5
C3-C4-N14	125.3
C5-C4-N14	119.2
C4-C5-C6	111.2
C5-C6-C7	120.2
C5-C6-C13	121.6
C7-C6-C13	118.2
C6-C7-C8	121.5
C7-C8-C9	119.4
C8-C9-O10	124.4
C8-C9-C12	119.7
O10-C9-C12	115.8

### N#Cc1ccc([C@](O)(C#N)CBr)cc1

bond	length (Å)
N1#C2	1.158
C2-C3	1.435
C3:C4	1.395
C4:C5	1.388
C5:C6	1.392
C6-C7	1.521
C7-O8	1.402
C7-C9	1.484
C9#N10	1.156
C7-C11	1.532
C11-Br12	1.939
C6:C13	1.394
C13:C14	1.386
C14:C3	1.396
C4-H15	1.080
C5-H16	1.079
O8-H17	0.965
C11-H18	1.085
C11-H19	1.085
C13-H20	1.082
C14-H21	1.080

angle	value (degrees)
N1-C2-C3	179.7
C2-C3-C4	120.0
C2-C3-C14	119.8
C4-C3-C14	120.3
C3-C4-C5	119.9
C4-C5-C6	119.9
C5-C6-C7	119.8
C5-C6-C13	120.1
C7-C6-C13	120.0
C6-C7-O8	108.5
C6-C7-C9	109.8
C6-C7-C11	107.2
O8-C7-C9	110.4
O8-C7-C11	111.3

### C[C@H](Oc1nc2c(o1)C[C@H](C(=O)O)CC2)c1cnsn1

bond	length (Å)
C1-C2	1.509
C2-O3	1.449
O3-C4	1.322
C4:N5	1.292
N5:C6	1.402
C6:C7	1.342
C7:O8	1.383
C7-C9	1.479
C9-C10	1.533
C10-C11	1.507
C11=O12	1.203
C11-O13	1.350
C10-C14	1.543
C14-C15	1.532
C2-C16	1.503
C16:C17	1.421
C17:N18	1.322
N18:S19	1.627
S19:N20	1.622
O8:C4	1.343
N20:C16	1.325
C15-C6	1.486
C1-H21	1.087
C1-H22	1.087
C1-H23	1.088
C2-H24	1.090
C9-H25	1.091
C9-H26	1.090
C10-H27	1.093
O13-H28	0.965
C14-H29	1.089
C14-H30	1.093
C15-H31	1.093
C15-H32	1.090
C17-H33	1.078

angle	value (degrees)
C1-C2-O3	106.1
C1-C2-C16	113.1
O3-C2-C16	109.4
C2-O3-C4	114.8
O3-C4-N5	129.4
O3-C4-O8	114.0
N5-C4-O8	116.6
C4-N5-C6	102.6
N5-C6-C7	109.6
N5-C6-C15	127.0
C7-C6-C15	123.4
C6-C7-O8	108.1
C6-C7-C9	128.8
O8-C7-C9	123.1

### C[C@H](Oc1nc2c(o1)C[C@@H](C(=O)O)CC2)c1cnsn1

bond	length (Å)
C1-C2	1.509
C2-O3	1.448
O3-C4	1.323
C4:N5	1.292
N5:C6	1.403
C6:C7	1.342
C7:O8	1.383
C7-C9	1.479
C9-C10	1.532
C10-C11	1.507
C11=O12	1.203
C11-O13	1.350
C10-C14	1.543
C14-C15	1.533
C2-C16	1.503
C16:C17	1.420
C17:N18	1.322
N18:S19	1.627
S19:N20	1.622
O8:C4	1.343
N20:C16	1.325
C15-C6	1.486
C1-H21	1.087
C1-H22	1.087
C1-H23	1.088
C2-H24	1.090
C9-H25	1.091
C9-H26	1.091
C10-H27	1.093
O13-H28	0.966
C14-H29	1.089
C14-H30	1.092
C15-H31	1.093
C15-H32	1.090
C17-H33	1.078

angle	value (degrees)
C1-C2-O3	106.0
C1-C2-C16	113.0
O3-C2-C16	109.7
C2-O3-C4	114.8
O3-C4-N5	129.3
O3-C4-O8	114.0
N5-C4-O8	116.7
C4-N5-C6	102.6
N5-C6-C7	109.6
N5-C6-C15	127.0
C7-C6-C15	123.4
C6-C7-O8	108.1
C6-C7-C9	128.8
O8-C7-C9	123.0